Calculated tautomers (gas phase, 298.15 K, ±0.02 eV)

{"tautomer_a": "CSC1CCCC1=[N+]([O-])O", "tautomer_b": "CSC1CCCC1[N+](=O)[O-]", "delta_h_a_to_b_ev": -0.427, "delta_g_a_to_b_ev": -0.423}
{"tautomer_a": "N#CC1CCCC1=C(O)O", "tautomer_b": "N#CC1CCCC1C(=O)O", "delta_h_a_to_b_ev": -0.963, "delta_g_a_to_b_ev": -0.963}
{"tautomer_a": "N#CC1CCCC1=C(N)O", "tautomer_b": "N#CC1CCCC1C(N)=O", "delta_h_a_to_b_ev": -0.928, "delta_g_a_to_b_ev": -0.929}
{"tautomer_a": "N#CC1CCCC1C(=N)O", "tautomer_b": "N#CC1CCCC1C(N)=O", "delta_h_a_to_b_ev": -0.562, "delta_g_a_to_b_ev": -0.578}
{"tautomer_a": "N#CC1CCCC1=CO", "tautomer_b": "N#CC1CCCC1C=O", "delta_h_a_to_b_ev": -0.303, "delta_g_a_to_b_ev": -0.315}
{"tautomer_a": "N#CC1CCCC1=[N+]([O-])O", "tautomer_b": "N#CC1CCCC1[N+](=O)[O-]", "delta_h_a_to_b_ev": -0.451, "delta_g_a_to_b_ev": -0.443}
{"tautomer_a": "NC(O)=C1CCCC1Br", "tautomer_b": "NC(=O)C1CCCC1Br", "delta_h_a_to_b_ev": -0.768, "delta_g_a_to_b_ev": -0.772}
{"tautomer_a": "N=C(O)C1CCCC1Br", "tautomer_b": "NC(=O)C1CCCC1Br", "delta_h_a_to_b_ev": -0.539, "delta_g_a_to_b_ev": -0.551}
{"tautomer_a": "NC(O)=C1CCCC1C(F)(F)F", "tautomer_b": "NC(=O)C1CCCC1C(F)(F)F", "delta_h_a_to_b_ev": -0.944, "delta_g_a_to_b_ev": -0.949}
{"tautomer_a": "N=C(O)C1CCCC1C(F)(F)F", "tautomer_b": "NC(=O)C1CCCC1C(F)(F)F", "delta_h_a_to_b_ev": -0.546, "delta_g_a_to_b_ev": -0.558}
{"tautomer_a": "N=C(O)C1CCCC1C=O", "tautomer_b": "NC(=O)C1CCCC1C=O", "delta_h_a_to_b_ev": -0.564, "delta_g_a_to_b_ev": -0.591}
{"tautomer_a": "NC(O)=C1CCCC1C=O", "tautomer_b": "NC(=O)C1CCCC1C=O", "delta_h_a_to_b_ev": -0.857, "delta_g_a_to_b_ev": -0.884}
{"tautomer_a": "N=C(O)C1CCCC1=CO", "tautomer_b": "NC(=O)C1CCCC1C=O", "delta_h_a_to_b_ev": -0.842, "delta_g_a_to_b_ev": -0.885}
{"tautomer_a": "NC(O)=C1CCCC1=CO", "tautomer_b": "NC(=O)C1CCCC1C=O", "delta_h_a_to_b_ev": -1.121, "delta_g_a_to_b_ev": -1.144}
{"tautomer_a": "N=C(O)C1CCCC1CO", "tautomer_b": "NC(=O)C1CCCC1CO", "delta_h_a_to_b_ev": -0.631, "delta_g_a_to_b_ev": -0.610}
{"tautomer_a": "NC(O)=C1CCCC1CO", "tautomer_b": "NC(=O)C1CCCC1CO", "delta_h_a_to_b_ev": -0.911, "delta_g_a_to_b_ev": -0.916}
{"tautomer_a": "NC(O)=C1CCCC1F", "tautomer_b": "NC(=O)C1CCCC1F", "delta_h_a_to_b_ev": -0.851, "delta_g_a_to_b_ev": -0.876}
{"tautomer_a": "N=C(O)C1CCCC1F", "tautomer_b": "NC(=O)C1CCCC1F", "delta_h_a_to_b_ev": -0.522, "delta_g_a_to_b_ev": -0.550}
{"tautomer_a": "NC(O)=C1CCCC1N", "tautomer_b": "NC(=O)C1CCCC1N", "delta_h_a_to_b_ev": -0.821, "delta_g_a_to_b_ev": -0.839}
{"tautomer_a": "N=C(O)C1CCCC1N", "tautomer_b": "NC(=O)C1CCCC1N", "delta_h_a_to_b_ev": -0.609, "delta_g_a_to_b_ev": -0.601}
{"tautomer_a": "N=C(O)C1CCCC1OS(=O)(=O)O", "tautomer_b": "NC(=O)C1CCCC1OS(=O)(=O)O", "delta_h_a_to_b_ev": -0.592, "delta_g_a_to_b_ev": -0.581}
{"tautomer_a": "NC(O)=C1CCCC1OS(=O)(=O)O", "tautomer_b": "NC(=O)C1CCCC1OS(=O)(=O)O", "delta_h_a_to_b_ev": -0.817, "delta_g_a_to_b_ev": -0.823}